Calculated bond lengths and angles of OC/C=N\CBr (gas phase, atoms numbered as in the SMILES, hydrogens last)

bond: length (Å)
O1-C2: 1.408
C2-C3: 1.510
C3=N4: 1.271
N4-C5: 1.433
C5-Br6: 1.978

angle: value (degrees)
O1-C2-C3: 116.3
C2-C3-N4: 131.9
C3-N4-C5: 122.2
N4-C5-Br6: 113.0